## Reaction enthalpies from bond strengths, computed (isolated molecules, 298.15 K, bond dissociation enthalpies in kcal/mol, machine-learned potential, ±0.5 kcal/mol)

CC(=O)OC=CCBr + hydrogen, [H][H] -> hydrogen bromide, Br + CC=COC(C)=O; broken Br-C in CC(=O)OC=CCBr 55.1, H-H in hydrogen, [H][H] 104.1; formed Br-H in hydrogen bromide, Br 87.2, C-H in CC=COC(C)=O 86.4; ΔH 159.2 - 173.6 = -14.4 kcal/mol

CC(=O)OC=CCCN + hydrogen chloride, Cl -> NCCl + CC=COC(C)=O; broken C-C in CC(=O)OC=CCCN 67.2, Cl-H in hydrogen chloride, Cl 103.0; formed C-Cl in NCCl 81.9, C-H in CC=COC(C)=O 86.4; ΔH 170.2 - 168.3 = 1.9 kcal/mol

CC(=O)OCC=CC=O + methane, C -> acetaldehyde, CC=O + C=CCOC(C)=O; broken C-C in CC(=O)OCC=CC=O 97.7, C-H in methane, C 104.7; formed C-C in acetaldehyde, CC=O 84.4, C-H in C=CCOC(C)=O 111.3; ΔH 202.4 - 195.7 = 6.7 kcal/mol

CC(C)(C)C=CCCl + hydrogen bromide, Br -> CC(C)(C)C=CCBr + hydrogen chloride, Cl; broken C-Cl in CC(C)(C)C=CCCl 70.4, Br-H in hydrogen bromide, Br 87.2; formed C-Br in CC(C)(C)C=CCBr 57.2, Cl-H in hydrogen chloride, Cl 103.0; ΔH 157.6 - 160.2 = -2.6 kcal/mol

CC(C)(C)C=CCS + water, O -> OCS + C=CC(C)(C)C; broken C-C in CC(C)(C)C=CCS 94.9, O-H in water, O 118.6; formed C-O in OCS 89.1, C-H in C=CC(C)(C)C 110.6; ΔH 213.5 - 199.7 = 13.8 kcal/mol

CC(C)(C)CC=CBr + ammonia, N -> NC=CBr + neopentane, CC(C)(C)C; broken C-C in CC(C)(C)CC=CBr 101.4, N-H in ammonia, N 107.2; formed C-N in NC=CBr 103.6, C-H in neopentane, CC(C)(C)C 102.5; ΔH 208.6 - 206.1 = 2.5 kcal/mol

CC(C)(C)CC=CC=O + hydrogen peroxide, OO -> CC(C)(C)CC=CO + formic acid, O=CO; broken C-C in CC(C)(C)CC=CC=O 98.4, O-O in hydrogen peroxide, OO 50.1; formed C-O in CC(C)(C)CC=CO 109.6, C-O in formic acid, O=CO 109.2; ΔH 148.5 - 218.8 = -70.3 kcal/mol